Proton affinities of C=CC(O)C(C)C (computed, gas phase, 298.15 K, machine-learned potential, ±0.4 kcal/mol)

ion formed	atom	proton affinity (kcal/mol)
C=CC([OH2+])C(C)C	O	192.7